## Geometry and vibrations, calculated (isolated molecules, Å, at the energy minimum)

### C#CCC[C@H](Cl)[C@H]1CO1, C7H9ClO

18
C7H9ClO
H 2.6087 -3.1937 -0.0339
C 2.4622 -2.1428 -0.0689
H 0.5999 0.5311 1.4083
H -0.3100 -0.8131 -0.4838
O -2.0737 -0.1779 1.3640
Cl -0.4412 0.8890 -2.0963
C -1.7680 0.5815 0.1960
H -3.8736 -0.0627 0.2344
C 2.3160 -0.9470 -0.1130
H 0.6037 1.9635 0.3745
C 0.7063 0.8774 0.3783
C -2.8470 -0.3971 0.1756
H -2.6779 -1.3520 -0.3059
C -0.4338 0.2658 -0.4101
C 2.0894 0.4966 -0.1509
H -2.0144 1.6362 0.2612
H 2.8529 0.9945 0.4465
H 2.2005 0.8509 -1.1760

Frequencies (harmonic, cm-1): 43, 70, 90, 166, 184, 223, 294, 341, 362, 428, 462, 565, 647, 657, 708, 828, 856, 866, 895, 963, 1020, 1040, 1098, 1121, 1147, 1164, 1185, 1196, 1252, 1259, 1285, 1329, 1369, 1399, 1463, 1480, 1485, 1536, 2175, 3045, 3058, 3093, 3102, 3109, 3118, 3140, 3216, 3462
Zero-point energy: 3.905 eV
Entropy at 298.15 K (vibrations below 60 cm^-1 counted as 60): 410.7 J/(mol K)
Rotational constants (GHz): 1.750, 0.923, 0.737

### C[C@H]1CCN(O)C(=O)C1, C6H11NO2

20
C6H11NO2
N -1.5490 -0.8021 0.4571
C 0.0899 0.9272 0.8765
H 2.6333 0.7207 -1.4776
H -0.3421 -0.7701 2.1508
H 0.6870 1.3803 1.6685
H 2.6616 1.6063 0.0484
C 0.9850 0.2497 -0.1529
H -2.6111 -2.2861 0.2077
O -2.5214 -1.6656 0.9591
H -0.4733 1.7282 0.3906
O -1.5378 -2.1114 -1.3504
H 0.6839 -0.9814 -1.9264
H -0.3143 0.4616 -1.8603
C 2.0101 1.2116 -0.7307
C 0.1116 -0.3436 -1.2552
H 1.5104 2.0541 -1.2121
C -1.0326 -1.1748 -0.7346
H -1.6317 0.4343 2.0964
H 1.5114 -0.5718 0.3447
C -0.8711 -0.0672 1.5005

Frequencies (harmonic, cm-1): 96, 103, 224, 246, 252, 278, 359, 376, 410, 469, 527, 538, 629, 695, 732, 826, 890, 941, 965, 982, 1037, 1074, 1134, 1144, 1185, 1194, 1226, 1264, 1291, 1306, 1337, 1369, 1386, 1409, 1418, 1444, 1472, 1492, 1506, 1507, 1527, 1574, 1699, 3013, 3023, 3031, 3037, 3042, 3093, 3101, 3106, 3115, 3116, 3543
Zero-point energy: 4.696 eV
Entropy at 298.15 K (vibrations below 60 cm^-1 counted as 60): 379.1 J/(mol K)
Rotational constants (GHz): 2.983, 1.275, 0.933

### CC[Si](C)(C)c1ncncc1C(=O)Nc1nsnc1/C=N/O, C12H16N6O2SSi

38
C12H16N6O2SSi
C -1.1329 2.1360 -0.6962
Si 0.9436 2.1254 1.2816
C -1.6649 -3.2788 -2.9746
H -0.9254 3.2354 2.4835
H 0.4751 3.0521 3.5293
H -3.4185 -3.8141 -0.6386
C 0.3516 0.3800 1.8171
H 3.1348 3.2380 1.2102
H -0.9011 -0.8631 4.5616
N 1.4795 -1.3363 -3.2028
H 0.3909 3.6523 -0.5073
S 1.3496 -1.8466 -4.7443
N -2.0520 -3.2236 -1.7556
H 3.2713 1.5484 0.6956
C -0.5499 -0.8474 3.5382
H -0.1924 -2.8861 1.0678
H -1.4933 2.5156 -1.6519
N -0.6162 -1.9993 2.8726
H -2.2301 -3.8189 -3.7268
O -3.2370 -3.9210 -1.5759
C -0.1708 -1.9511 1.6176
O 1.8047 -0.0879 -0.6742
C 0.4412 -1.8171 -2.5549
N 0.1841 -1.6155 -1.2131
C 0.3133 2.5629 -0.4287
C 2.7984 2.2189 1.4102
H 3.1286 1.9522 2.4150
C -0.4395 -2.6077 -3.3761
H 0.9768 2.1483 -1.1870
H -1.8104 2.4987 0.0783
C 0.8645 -0.7782 -0.3524
C 0.1635 3.2884 2.5132
H -0.6637 -2.0636 -0.8891
H 0.4591 4.3151 2.2878
N -0.0293 -2.6940 -4.6306
C 0.3252 -0.7889 1.0381
H -1.2270 1.0489 -0.7233
N -0.1015 0.3227 3.0858

Frequencies (harmonic, cm-1): 11, 24, 39, 51, 60, 76, 94, 109, 114, 123, 144, 150, 166, 172, 177, 182, 191, 196, 212, 235, 264, 288, 313, 325, 349, 367, 382, 396, 398, 419, 486, 492, 532, 552, 622, 656, 673, 679, 694, 702, 717, 746, 750, 759, 768, 775, 791, 810, 815, 843, 859, 868, 877, 952, 965, 979, 981, 988, 1015, 1034, 1040, 1078, 1149, 1171, 1185, 1224, 1257, 1268, 1275, 1276, 1283, 1292, 1312, 1367, 1404, 1416, 1430, 1455, 1457, 1460, 1463, 1465, 1477, 1486, 1503, 1516, 1553, 1564, 1601, 1610, 1670, 1769, 3021, 3026, 3030, 3031, 3086, 3099, 3106, 3107, 3109, 3130, 3140, 3150, 3160, 3188, 3510, 3829
Zero-point energy: 7.724 eV
Entropy at 298.15 K (vibrations below 60 cm^-1 counted as 60): 676.7 J/(mol K)
Rotational constants (GHz): 0.361, 0.157, 0.127

### CSc1c(S(N)(=O)=O)cnn1C(C)=O, C6H9N3O3S2

23
C6H9N3O3S2
O 0.3156 3.3756 -1.8398
H 2.9435 -1.8378 1.7157
H 2.2488 -3.4860 1.6879
C 2.3396 -2.5467 1.1544
C 1.6528 0.8807 -0.8670
H -1.9122 2.7356 0.5662
H -0.5644 3.7636 0.6090
S -1.7199 -0.0177 0.9550
C 0.2959 1.1641 -0.5967
N -1.2618 3.3059 0.0404
O -1.7333 1.9564 -1.9419
H -2.0887 -2.1020 -0.1716
N 0.9091 -0.7274 0.3154
C -2.5670 -1.1277 -0.1906
H -2.5685 -0.6903 -1.1848
N 2.0187 -0.2582 -0.3143
C -0.1684 0.1175 0.1691
C 0.9598 -2.0070 0.9433
H 2.8303 -2.6965 0.1958
O -0.0586 -2.5650 1.2492
H 2.3469 1.4661 -1.4445
H -3.5869 -1.2092 0.1775
S -0.6314 2.5061 -1.2279

Frequencies (harmonic, cm-1): 45, 60, 69, 80, 124, 139, 145, 167, 183, 202, 253, 270, 286, 335, 345, 414, 458, 467, 506, 543, 560, 584, 593, 665, 668, 694, 709, 724, 886, 909, 951, 987, 1006, 1011, 1063, 1085, 1102, 1166, 1192, 1211, 1269, 1345, 1360, 1373, 1410, 1425, 1448, 1471, 1474, 1478, 1492, 1551, 1593, 1810, 3057, 3072, 3150, 3158, 3170, 3184, 3268, 3512, 3638
Zero-point energy: 4.498 eV
Entropy at 298.15 K (vibrations below 60 cm^-1 counted as 60): 510.5 J/(mol K)
Rotational constants (GHz): 0.979, 0.423, 0.327